Conformers (computed, isolated molecules, atoms numbered as in the SMILES, hydrogens last, ±0.1 kcal/mol)

c1nc2c([nH]1)[C@H]1CCCC[C@@H]1C2:

conformer: shape, ΔE (kcal/mol)
1: C4 on C6 equatorial; C12 on C11 equatorial, 0.00
2: differs in other angles, 4.66

C=CC/C(O)=C/C(=O)Cc1ccc(OC)cc1:

1: C1-C2-C3-C4 -118°; C2-C3-C4-O5 -166°; C3-C4-O5-H23 -179°; C4-C6-C7-O8 0°; C6-C7-C9-C10 -64°; hydrogen bond O5-H···O8 1.66 Å, 0.00
2: C1-C2-C3-C4 -118°; C2-C3-C4-O5 -169°; C3-C4-O5-H23 -179°; C4-C6-C7-O8 -1°; C6-C7-C9-C10 -61°; hydrogen bond O5-H···O8 1.66 Å, 0.03
3: C1-C2-C3-C4 -116°; C2-C3-C4-O5 -167°; C3-C4-O5-H23 -179°; C4-C6-C7-O8 0°; C6-C7-C9-C10 40°; hydrogen bond O5-H···O8 1.64 Å, 0.25
4: C1-C2-C3-C4 -121°; C2-C3-C4-O5 -64°; C3-C4-O5-H23 179°; C4-C6-C7-O8 0°; C6-C7-C9-C10 -72°; hydrogen bond O5-H···O8 1.65 Å, 0.28
5: C1-C2-C3-C4 118°; C2-C3-C4-O5 -71°; C3-C4-O5-H23 178°; C4-C6-C7-O8 0°; C6-C7-C9-C10 -59°; hydrogen bond O5-H···O8 1.66 Å, 0.80

C=CC/C(O)=C\C(=O)Cc1ccc(OC)cc1:

1: C1-C2-C3-C4 -109°; C2-C3-C4-O5 45°; C3-C4-O5-H23 -10°; C4-C6-C7-O8 -4°; C6-C7-C9-C10 -73°, 0.00
2: C1-C2-C3-C4 -109°; C2-C3-C4-O5 46°; C3-C4-O5-H23 -11°; C4-C6-C7-O8 -1°; C6-C7-C9-C10 -66°, 0.01
3: C1-C2-C3-C4 5°; C2-C3-C4-O5 93°; C3-C4-O5-H23 -177°; C4-C6-C7-O8 -9°; C6-C7-C9-C10 -64°, 1.05
4: C1-C2-C3-C4 -14°; C2-C3-C4-O5 -64°; C3-C4-O5-H23 12°; C4-C6-C7-O8 0°; C6-C7-C9-C10 66°, 1.07
5: C1-C2-C3-C4 -15°; C2-C3-C4-O5 -59°; C3-C4-O5-H23 13°; C4-C6-C7-O8 4°; C6-C7-C9-C10 -67°, 1.31

O=C1[C@H](S)CC[C@H]1c1ccc(C(F)(F)F)cc1:

1: C2-C3-S4-H19 41°; C6-C7-C8-C9 1°; C10-C11-C12-F13 -93°, 0.00
2: C2-C3-S4-H19 41°; C6-C7-C8-C9 69°; C10-C11-C12-F13 44°, 0.06
3: C2-C3-S4-H19 52°; C6-C7-C8-C9 -174°; C10-C11-C12-F13 -154°, 0.07
4: C2-C3-S4-H19 52°; C6-C7-C8-C9 7°; C10-C11-C12-F13 -154°, 0.09
5: C2-C3-S4-H19 52°; C6-C7-C8-C9 -69°; C10-C11-C12-F13 -87°, 0.84

CO[C@H]1CC[C@H](C(F)(F)F)CN1:

1: C1-O2-C3-C4 167°; C5-C6-C7-F8 -62°; O2 on C3 equatorial; C7 on C6 equatorial, 0.00
2: C1-O2-C3-C4 171°; C5-C6-C7-F8 54°, 2.20
3: C1-O2-C3-C4 73°; C5-C6-C7-F8 -62°; O2 on C3 equatorial; C7 on C6 equatorial, 3.17
4: C1-O2-C3-C4 174°; C5-C6-C7-F8 55°, 3.64
5: C1-O2-C3-C4 73°; C5-C6-C7-F8 176°, 4.07

CO[C@H]1CC[C@@H](C(F)(F)F)CN1:

1: C1-O2-C3-C4 172°; C5-C6-C7-F8 -178°; O2 on C3 axial; C7 on C6 equatorial, 0.00
2: C1-O2-C3-C4 171°; C5-C6-C7-F8 -63°, 3.45
3: C1-O2-C3-C4 71°; C5-C6-C7-F8 -59°; O2 on C3 axial; C7 on C6 equatorial, 3.65
4: C1-O2-C3-C4 68°; C5-C6-C7-F8 176°, 3.86
5: C1-O2-C3-C4 -59°; C5-C6-C7-F8 -55°, 5.97